Tautomers, calculated (gas phase, 298.15 K, ±0.013 to 0.03 eV)

tautomer A: tautomer B | ΔH (A to B) (eV) | ΔG (A to B) (eV)
- C=C(O)C1=CCC(=N[N+](=O)[O-])C=C1: CC(=O)c1ccc(N[N+](=O)[O-])cc1 | -1.516 | -1.509
- C=C(O)C1C=CC(=N[N+](=O)[O-])C=C1: CC(=O)c1ccc(N[N+](=O)[O-])cc1 | -1.576 | -1.580
- CC(=O)C1C=CC(=N[N+](=O)[O-])C=C1: CC(=O)c1ccc(N[N+](=O)[O-])cc1 | -1.110 | -1.091
- CC(O)=C1C=CC(=N[N+](=O)[O-])C=C1: CC(=O)c1ccc(N[N+](=O)[O-])cc1 | -0.963 | -0.956
- OC(O)=C(F)Cl: O=C(O)C(F)Cl | -1.132 | -1.130
- CCOCC(C)=C1NC=NN1CCc1ncc[nH]1: CCOCC(C)c1ncnn1CCc1ncc[nH]1 | -1.388 | -1.327
- CCOCC(C)c1ncnn1CC=C1NC=CN1: CCOCC(C)c1ncnn1CCc1ncc[nH]1 | -1.029 | -0.989
- CCOCC(C)=C1N=CNN1CC=C1NC=CN1: CCOCC(C)c1ncnn1CCc1ncc[nH]1 | -2.750 | -2.703
- CCOCC(C)=C1NC=NN1CC=C1NC=CN1: CCOCC(C)c1ncnn1CCc1ncc[nH]1 | -2.464 | -2.355
- C=C(O)OC(C)(C)CO: CC(=O)OC(C)(C)CO | -1.195 | -1.225
- COCC(O)C=C(O)O: COCC(O)CC(=O)O | -0.933 | -0.954
- CC(O)=COC(O)=NC=C(O)O: CC(=O)COC(=O)NCC(=O)O | -2.076 | -2.093
- CC(=O)COC(=O)NC=C(O)O: CC(=O)COC(=O)NCC(=O)O | -0.893 | -0.932
- CC(O)=COC(=O)NC=C(O)O: CC(=O)COC(=O)NCC(=O)O | -1.300 | -1.348
- CC(O)=COC(O)=NCC(=O)O: CC(=O)COC(=O)NCC(=O)O | -1.214 | -1.298
- C=CC=C1N=CC=C(CO)N1: C=CCc1nccc(CO)n1 | -0.785 | -0.784
- C=CC=C1N=C(CO)C=CN1: C=CCc1nccc(CO)n1 | -0.653 | -0.662
- C1CC(C2CNN=N2)C1: C1CC(C2CN=NN2)C1 | -0.019 | -0.022
- N#Cc1cccc(N=C(O)CC(=O)O)c1: N#Cc1cccc(NC(=O)CC(=O)O)c1 | -0.535 | -0.546
- N#Cc1cccc(NC(O)=CC(=O)O)c1: N#Cc1cccc(NC(=O)CC(=O)O)c1 | -0.368 | -0.407
- N#Cc1cccc(N=C(O)C=C(O)O)c1: N#Cc1cccc(NC(=O)CC(=O)O)c1 | -0.927 | -0.969
- N#Cc1cccc(NC(=O)C=C(O)O)c1: N#Cc1cccc(NC(=O)CC(=O)O)c1 | -0.397 | -0.437
- C=C(O)N=c1[nH]c(C(=O)O)co1: CC(=O)Nc1nc(C(=O)O)co1 | -1.146 | -1.154
- CC(=O)N=c1[nH]c(C(=O)O)co1: CC(=O)Nc1nc(C(=O)O)co1 | -0.126 | -0.123
- CC(O)=Nc1nc(C(=O)O)co1: CC(=O)Nc1nc(C(=O)O)co1 | -0.042 | -0.059
- C=C(O)Nc1nc(C(=O)O)co1: CC(=O)Nc1nc(C(=O)O)co1 | -0.838 | -0.844
- C=CC(CC1CCC1)=C(O)O: C=CC(CC1CCC1)C(=O)O | -0.868 | -0.871